Conformers (calculated, gas phase, atoms numbered as in the SMILES, hydrogens last, ±0.1 kcal/mol)

N#CO/N=C\c1nsnc1C/C=N/O

conformer: shape, energy above the lowest (kcal/mol)
1: C2-O3-N4-C5 -178°; N4-C5-C6-N7 -130°; N9-C10-C11-C12 71°; C10-C11-C12-N13 123°; C12-N13-O14-H19 174°, 0.00
2: C2-O3-N4-C5 176°; N4-C5-C6-N7 139°; N9-C10-C11-C12 129°; C10-C11-C12-N13 -5°; C12-N13-O14-H19 -180°, 0.16

N#CONC1(NC[C@@H]2CN[C@](F)(C(N)=O)N2)COC1

1: C2-O3-N4-C5 124°; O3-N4-C5-N6 59°; N4-C5-N6-C7 -82°; C5-N6-C7-C8 134°; N6-C7-C8-C9 54°; hydrogen bond N4-H···O15 1.97 Å; hydrogen bond N6-H···N10 2.27 Å; hydrogen bond N16-H···O3 2.21 Å, 0.00
2: C2-O3-N4-C5 -118°; O3-N4-C5-N6 -172°; N4-C5-N6-C7 -71°; C5-N6-C7-C8 105°; N6-C7-C8-C9 162°, 2.88
3: C2-O3-N4-C5 119°; O3-N4-C5-N6 -77°; N4-C5-N6-C7 79°; C5-N6-C7-C8 162°; N6-C7-C8-C9 -66°, 3.36
4: C2-O3-N4-C5 112°; O3-N4-C5-N6 176°; N4-C5-N6-C7 88°; C5-N6-C7-C8 -58°; N6-C7-C8-C9 -162°; hydrogen bond N10-H···O15 2.22 Å; hydrogen bond N14-H···N1 2.16 Å, 4.68
5: C2-O3-N4-C5 107°; O3-N4-C5-N6 -71°; N4-C5-N6-C7 -58°; C5-N6-C7-C8 -66°; N6-C7-C8-C9 -63°; hydrogen bond N16-H···O15 2.23 Å, 5.14

N#CONc1cc(C(=O)O)cnn1

1: C2-O3-N4-C5 118°; O3-N4-C5-C6 -50°; C6-C7-C8-O9 180°; C7-C8-O10-H16 -180°, 0.00
2: C2-O3-N4-C5 -124°; O3-N4-C5-C6 51°; C6-C7-C8-O9 0°; C7-C8-O10-H16 -180°, 0.14
3: C2-O3-N4-C5 106°; O3-N4-C5-C6 152°; C6-C7-C8-O9 -2°; C7-C8-O10-H16 180°, 3.63
4: C2-O3-N4-C5 105°; O3-N4-C5-C6 154°; C6-C7-C8-O9 -180°; C7-C8-O10-H16 180°, 4.00
5: C2-O3-N4-C5 108°; O3-N4-C5-C6 -52°; C6-C7-C8-O9 162°; C7-C8-O10-H16 -7°, 6.99

N#COc1cn[nH]c1

1: C2-O3-C4-C5 -180°, 0.00
2: C2-O3-C4-C5 1°, 0.54

N#COc1cn[nH]n1

1: C2-O3-C4-C5 0°, 0.00
2: C2-O3-C4-C5 -180°, 0.15

N#COc1nnc(Cl)n1C[C@@H]1C[C@@]2(C#N)CCC[C@@H]2N1

1: C2-O3-C4-N5 -59°; C7-N9-C10-C11 75°; N9-C10-C11-C12 167°, 0.00
2: C2-O3-C4-N5 -3°; C7-N9-C10-C11 103°; N9-C10-C11-C12 -67°, 1.91
3: C2-O3-C4-N5 -1°; C7-N9-C10-C11 -77°; N9-C10-C11-C12 -67°, 2.15
4: C2-O3-C4-N5 0°; C7-N9-C10-C11 -99°; N9-C10-C11-C12 178°, 2.65
5: C2-O3-C4-N5 -2°; C7-N9-C10-C11 103°; N9-C10-C11-C12 -65°, 2.74